## Calculated enthalpies of isomers (gas phase, 298.15 K, from a machine-learned potential, ±0.9 kJ/mol)

### C11H15NO

{"isomer": "CC(C)C/C(O)=C/c1ccncc1", "delta_h_relative_to_the_lowest_isomer_listed_kj_per_mol": 0.0}
{"isomer": "CC(C)C/C(O)=C\\c1ccncc1", "delta_h_relative_to_the_lowest_isomer_listed_kj_per_mol": 8.6}

### C8H10OS

{"isomer": "C#CCC(=C)/C=C/[S@](C)=O", "delta_h_relative_to_the_lowest_isomer_listed_kj_per_mol": 0.0}
{"isomer": "C#CCC(=C)/C=C\\[S@](C)=O", "delta_h_relative_to_the_lowest_isomer_listed_kj_per_mol": 20.1}

### C9H14O3

{"isomer": "O=C(/C=C/[C@H](O)CCO)C1CC1", "delta_h_relative_to_the_lowest_isomer_listed_kj_per_mol": 0.0}
{"isomer": "O=C(/C=C\\[C@H](O)CCO)C1CC1", "delta_h_relative_to_the_lowest_isomer_listed_kj_per_mol": 3.1}